**Calculated geometry (isolated molecules, Å, at the energy minimum)**

25
C10H9NO4S
O 3.761 1.100 -1.629
N -3.726 2.205 1.625
C 4.449 -0.522 0.278
C -0.868 0.759 -0.282
H 3.849 0.066 0.965
C -2.847 1.232 0.963
C -1.194 -0.596 -0.277
S 3.829 -0.299 -1.354
H -4.102 -0.417 1.486
H 5.474 -0.157 0.255
O -4.732 1.777 2.172
C 1.068 -1.227 -1.099
H -1.460 2.737 0.349
H -2.615 -2.071 0.373
O 4.524 -1.181 -2.233
C -1.696 1.685 0.340
O -3.397 3.381 1.588
C 2.217 -0.868 -1.196
C -2.360 -1.020 0.361
H 0.038 1.094 -0.767
H 4.424 -1.579 0.522
C -3.198 -0.108 0.986
H -0.721 -1.796 -1.987
H -0.388 -2.575 -0.456
C -0.330 -1.621 -0.982

Structure: CS(=O)(=O)C#CCc1ccc([N+](=O)[O-])cc1

38
C11H19BFN3O3
H -0.422 -1.751 -0.406
C 1.410 0.109 -0.883
H -2.874 0.928 -1.446
O -1.501 2.531 -3.997
N 0.848 2.519 0.669
H -0.009 -0.222 -3.699
O -0.845 -3.449 1.982
H -2.519 -0.034 -0.019
H 1.685 1.328 2.843
H 1.800 -1.814 0.748
H -1.222 0.205 -4.946
C 1.183 -0.750 2.505
H 2.291 -3.758 2.252
H 0.304 -0.676 3.149
C 1.554 0.640 2.005
C -2.225 0.850 -0.574
C -0.997 0.200 -3.885
H 0.098 2.985 0.181
N -0.853 0.743 -1.047
C -0.207 -1.107 0.447
C 0.882 -1.707 1.337
H 1.140 3.091 1.449
C 0.486 1.223 1.097
H -1.711 -0.430 -3.354
C -1.071 1.603 -3.350
H -0.926 2.805 -1.613
N 2.373 -0.083 -1.493
H 1.997 -1.139 3.118
H 0.553 1.936 -2.045
C -0.529 1.837 -1.944
F -0.713 1.259 1.855
H -1.119 -1.016 1.031
C 0.166 0.284 -0.104
H 2.492 0.610 1.449
B 0.473 -3.124 1.902
H -2.395 1.729 0.056
O 1.382 -4.036 2.362
H -0.978 -4.317 2.370

Structure: CC(=O)CN(C)[C@]1(C#N)C[C@H](B(O)O)CC[C@]1(N)F

38
C11H19BFN3O3
H 0.185 0.943 2.383
C -2.095 -0.464 1.735
C 0.377 -0.064 1.984
N -0.708 0.627 -1.666
H 1.217 1.576 -1.677
H -1.371 2.597 -2.167
H 0.521 1.178 -3.225
H 3.669 -0.648 2.373
H 1.315 0.706 0.219
H -2.543 -2.223 -0.252
N -1.757 -1.605 -0.378
H -0.614 -1.981 2.064
H -1.498 -1.513 -1.353
H -1.662 1.326 -3.376
C 0.626 0.813 -2.199
C -0.805 -0.954 2.379
H 3.394 -1.208 -2.742
C -1.966 -0.354 0.226
C 2.924 -0.305 -2.366
H -2.367 0.517 2.126
C 1.430 -0.475 -2.334
H 3.208 0.554 -2.973
F -3.185 0.238 -0.202
H 3.268 -0.114 -1.347
O 1.875 -1.073 3.853
H -2.647 1.396 -1.916
B 1.754 -0.525 2.608
C 0.482 0.050 0.462
H 1.039 -1.185 4.305
H 0.678 -0.932 0.036
O 0.893 -1.553 -2.435
N -1.170 3.030 0.731
C -1.650 1.546 -2.310
H -2.925 -1.140 1.944
C -1.043 1.948 0.343
H -0.940 -0.962 3.464
C -0.805 0.587 -0.199
O 2.896 -0.356 1.884

Structure: CC(=O)CN(C)[C@]1(C#N)C[C@H](B(O)O)CC[C@@]1(N)F

38
C11H19BFN3O3
N -1.747 -1.067 -0.689
H 0.039 -1.094 2.413
C 1.361 -2.011 -0.292
C -0.846 2.879 0.466
H 2.832 0.606 1.179
H -1.435 2.203 2.439
C -0.818 -0.545 -0.240
H -0.374 -5.009 -0.112
H 1.593 1.797 -0.340
H 0.970 0.838 -1.684
H 2.353 -2.469 -0.322
C 2.792 -0.258 0.527
C -0.085 0.784 1.644
H -2.022 0.845 -3.484
H -1.348 -0.261 2.836
O -1.286 1.185 -2.974
H 3.159 0.022 -0.468
H 1.083 -1.834 -1.341
C 0.445 -3.082 0.293
H 3.455 -1.018 0.935
B -1.621 1.783 -1.790
N -0.369 -0.189 2.617
H -0.005 3.129 -1.485
O 0.092 -3.061 1.449
C -1.215 1.781 1.458
N 1.441 -0.811 0.511
H 0.877 -4.486 -1.276
F 1.035 1.535 2.071
H -3.584 1.685 -1.970
C 0.365 0.171 0.281
H -0.026 3.465 0.883
H -1.697 3.547 0.342
C 0.711 1.289 -0.724
H -0.727 -3.761 -1.327
C 0.036 -4.168 -0.661
O -2.903 2.023 -1.387
C -0.428 2.308 -0.893
H -2.104 1.249 1.114

Structure: CC(=O)CN(C)[C@]1(C#N)C[C@@H](B(O)O)CC[C@]1(N)F

38
C11H19BFN3O3
H 2.260 -0.312 1.272
H -2.164 -0.223 0.522
H 1.284 -0.743 2.682
O -3.173 2.056 1.043
H -1.377 2.574 -2.638
N 0.410 -1.176 0.781
O 2.756 -2.743 2.843
H 1.644 -3.478 0.089
H -1.062 -1.364 2.320
H -1.076 0.879 -2.943
C 2.588 -3.115 0.496
H -2.961 0.963 -1.478
H 0.461 2.593 -0.930
H 3.028 -2.449 -0.248
C -0.621 -1.932 1.492
H 1.066 2.007 -2.471
H 3.253 -3.949 0.694
H -0.152 -2.819 1.916
N 0.021 1.986 2.057
C -2.001 1.250 -1.030
C 0.373 1.784 -1.658
H -1.605 3.916 -0.985
B -2.417 2.412 -0.030
C 0.851 0.510 -0.987
H 1.555 -0.381 -2.647
H 1.163 -1.423 -1.407
C -0.053 0.101 0.210
C -1.055 1.643 -2.165
C 2.336 -2.358 1.774
C -1.501 -0.013 -0.313
N 0.917 -0.570 -1.889
O -2.157 3.737 -0.224
H -1.514 -0.863 -0.996
F 2.140 0.826 -0.478
H -3.377 2.807 1.605
C -0.005 1.177 1.230
C 1.569 -1.051 1.671
H -1.406 -2.260 0.820

Structure: CC(=O)CN(C)[C@]1(C#N)C[C@@H](B(O)O)CC[C@@]1(N)F

20
C9H8FNO
H -2.048 0.396 -0.233
C 1.914 -0.579 2.311
H -1.430 -0.465 1.979
O -2.141 1.531 -3.483
C -0.021 -0.099 0.402
C -1.076 0.113 -0.621
C -1.105 -0.662 -1.906
H -2.065 -0.876 -2.357
C -1.517 1.685 -2.464
H 0.321 -0.896 3.697
N -0.692 0.722 -1.890
C 0.584 -0.655 2.679
H 3.361 -0.206 0.785
C 1.331 -0.022 0.068
F 2.857 -0.814 3.239
H 1.611 0.244 -0.941
H -0.315 -1.378 -2.085
H -1.496 2.635 -1.913
C 2.309 -0.264 1.023
C -0.383 -0.411 1.710

Structure: O=CN1C[C@H]1c1ccc(F)cc1